Geometry and vibrations, calculated (gas phase, Å, at the energy minimum)

**O=[N+]([O-])O[C@H]1C[C@H](CO)CO1, C5H9NO5**

20
O=[N+]([O-])O[C@H]1C[C@H](CO)CO1 C5H9NO5
O -3.7339 0.6912 0.6660
N -3.1540 -0.1927 1.2400
O -3.5923 -1.1512 1.8088
O -1.7467 -0.1241 1.3024
C -1.1747 0.8584 0.4005
C 0.2993 0.8637 0.7461
C 0.8009 -0.3455 -0.0422
C 2.2629 -0.2664 -0.4051
O 2.5616 -1.4028 -1.2017
C -0.1164 -0.3385 -1.2669
O -1.2758 0.4439 -0.9113
H -1.7109 1.7925 0.5229
H 0.4788 0.8031 1.8157
H 0.7347 1.7867 0.3600
H 0.6297 -1.2527 0.5370
H 2.4504 0.6586 -0.9618
H 2.8753 -0.2519 0.5008
H 3.4913 -1.3842 -1.4310
H 0.3577 0.1460 -2.1208
H -0.4378 -1.3339 -1.5594

Harmonic vibrations (cm^-1): 51, 55, 74, 104, 130, 191, 237, 258, 312, 420, 438, 473, 602, 625, 704, 775, 808, 868, 884, 895, 945, 949, 974, 1004, 1064, 1104, 1117, 1152, 1163, 1202, 1236, 1253, 1292, 1310, 1321, 1338, 1357, 1380, 1397, 1418, 1464, 1488, 1524, 1536, 1709, 2995, 3042, 3062, 3063, 3084, 3134, 3142, 3159, 3861
Zero-point energy: 4.286 eV
Entropy at 298.15 K (vibrations below 60 cm^-1 counted as 60): 432.9 J/(mol K)
Rotational constants (GHz): 2.891, 0.540, 0.529

**O=[N+]([O-])O[C@H]1C[C@H]([N+](=O)[O-])CO1, C4H6N2O6**

18
O=[N+]([O-])O[C@H]1C[C@H]([N+](=O)[O-])CO1 C4H6N2O6
O -1.5624 -0.0951 -3.7302
N -0.5792 -0.1922 -3.0576
O 0.4654 -0.7388 -3.2834
O -0.7147 0.4830 -1.8098
C 0.3414 0.1806 -0.8822
C 0.1208 1.1569 0.2803
C -0.1829 0.2457 1.4555
N 1.0464 -0.0600 2.2777
O 2.1354 0.3139 1.8783
O 0.8459 -0.6964 3.2994
C -0.6248 -1.0408 0.7744
O 0.2049 -1.1095 -0.3800
H 1.2967 0.2521 -1.3870
H -0.7389 1.7900 0.0737
H 0.9921 1.7772 0.4562
H -0.9070 0.6285 2.1665
H -0.4613 -1.9315 1.3717
H -1.6780 -0.9635 0.4964

Harmonic vibrations (cm^-1): 26, 40, 60, 85, 157, 188, 267, 316, 371, 469, 493, 593, 638, 654, 693, 774, 778, 836, 852, 877, 891, 956, 971, 987, 1008, 1094, 1109, 1150, 1236, 1249, 1276, 1314, 1330, 1354, 1355, 1381, 1399, 1416, 1471, 1521, 1617, 1724, 3053, 3103, 3153, 3161, 3169, 3178
Zero-point energy: 3.459 eV
Entropy at 298.15 K (vibrations below 60 cm^-1 counted as 60): 430.8 J/(mol K)
Rotational constants (GHz): 2.897, 0.471, 0.465

**O=[N+]([O-])O[C@H]1C[C@@H]([N+](=O)[O-])CO1, C4H6N2O6**

18
O=[N+]([O-])O[C@H]1C[C@@H]([N+](=O)[O-])CO1 C4H6N2O6
O -0.6613 1.1202 3.0514
N 0.0595 0.2056 2.7551
O 0.4645 -0.7038 3.4145
O 0.5571 0.1709 1.4213
C -0.1455 1.0597 0.5326
C 0.6212 0.9744 -0.7730
C 0.0510 -0.2926 -1.3910
N 0.9459 -1.4963 -1.1708
O 0.4014 -2.5874 -1.2007
O 2.1427 -1.3078 -1.0534
C -1.3085 -0.4750 -0.7038
O -1.4153 0.5843 0.2564
H -0.2289 2.0403 0.9851
H 0.3504 1.8325 -1.3837
H 1.6980 0.9336 -0.6540
H -0.0289 -0.2451 -2.4733
H -2.1382 -0.3689 -1.3958
H -1.3650 -1.4448 -0.2168

Harmonic vibrations (cm^-1): 13, 43, 56, 80, 134, 195, 287, 323, 370, 468, 509, 539, 599, 671, 717, 756, 777, 827, 855, 871, 895, 958, 965, 993, 1024, 1091, 1113, 1158, 1214, 1252, 1268, 1314, 1337, 1351, 1353, 1384, 1399, 1419, 1476, 1530, 1616, 1724, 3098, 3101, 3128, 3156, 3173, 3177
Zero-point energy: 3.456 eV
Entropy at 298.15 K (vibrations below 60 cm^-1 counted as 60): 431.9 J/(mol K)
Rotational constants (GHz): 1.604, 0.692, 0.601

**O=[N+]([O-])O[C@H]1CCCO1, C4H7NO4**

16
O=[N+]([O-])O[C@H]1CCCO1 C4H7NO4
O -1.0808 -2.0910 -1.9739
N -1.6614 -1.8392 -0.9509
O -2.4977 -2.4714 -0.3710
O -1.3651 -0.6189 -0.3101
C -0.1828 0.0369 -0.8362
C -0.1323 1.3620 -0.1045
C 0.5195 0.9464 1.2131
C 1.4761 -0.1546 0.7636
O 0.9607 -0.6555 -0.4877
H -0.2619 0.0756 -1.9165
H -1.1118 1.8172 0.0057
H 0.5137 2.0340 -0.6680
H -0.2327 0.5496 1.8913
H 1.0387 1.7630 1.7076
H 2.4781 0.2269 0.5706
H 1.5396 -0.9811 1.4670

Harmonic vibrations (cm^-1): 60, 87, 114, 148, 248, 353, 453, 594, 629, 706, 771, 794, 860, 870, 893, 933, 946, 958, 985, 1057, 1138, 1149, 1207, 1229, 1265, 1314, 1332, 1348, 1359, 1393, 1412, 1488, 1507, 1540, 1708, 3064, 3079, 3084, 3118, 3139, 3151, 3160
Zero-point energy: 3.387 eV
Entropy at 298.15 K (vibrations below 60 cm^-1 counted as 60): 376.9 J/(mol K)
Rotational constants (GHz): 3.701, 1.098, 1.042

**O[C@H]1C[C@@H](Br)CO1, C4H7BrO2**

14
O[C@H]1C[C@@H](Br)CO1 C4H7BrO2
O 0.1330 -1.6232 1.3358
C -0.6308 -0.9505 0.3700
C -0.6144 0.5406 0.7259
C 0.0573 1.1779 -0.4874
Br 1.1819 2.6933 -0.0510
C 0.8480 0.0199 -1.0686
O -0.0596 -1.0658 -0.9194
H 0.1524 -2.5532 1.0971
H -1.6271 -1.3848 0.2968
H -0.0124 0.6786 1.6203
H -1.6093 0.9376 0.9055
H -0.6652 1.5498 -1.2068
H 1.7626 -0.1472 -0.4953
H 1.0835 0.1271 -2.1229

Harmonic vibrations (cm^-1): 48, 190, 222, 287, 362, 436, 459, 549, 732, 777, 866, 943, 958, 998, 1046, 1067, 1120, 1136, 1192, 1234, 1258, 1284, 1306, 1335, 1369, 1400, 1444, 1492, 1522, 3047, 3081, 3095, 3125, 3147, 3156, 3830
Zero-point energy: 3.069 eV
Entropy at 298.15 K (vibrations below 60 cm^-1 counted as 60): 356.1 J/(mol K)
Rotational constants (GHz): 4.596, 0.876, 0.816

**O[C@H]1C[C@@H](Cl)CO1, C4H7ClO2**

14
O[C@H]1C[C@@H](Cl)CO1 C4H7ClO2
O 1.9621 0.1756 0.7119
C 1.1220 -0.1638 -0.3598
C 0.0237 -1.0814 0.1862
C -1.2546 -0.2780 -0.0477
Cl -2.4609 -0.4659 1.2458
C -0.7305 1.1444 -0.1511
O 0.4707 0.9738 -0.8919
H 2.6364 0.7714 0.3761
H 1.6988 -0.5902 -1.1794
H 0.1883 -1.2364 1.2495
H 0.0027 -2.0459 -0.3126
H -1.7479 -0.5682 -0.9704
H -1.3805 1.8174 -0.7012
H -0.5303 1.5472 0.8445

Harmonic vibrations (cm^-1): 48, 196, 260, 358, 368, 439, 495, 550, 737, 818, 869, 950, 962, 1006, 1047, 1073, 1123, 1141, 1202, 1242, 1264, 1294, 1310, 1338, 1371, 1402, 1446, 1493, 1522, 3046, 3082, 3095, 3118, 3148, 3156, 3828
Zero-point energy: 3.087 eV
Entropy at 298.15 K (vibrations below 60 cm^-1 counted as 60): 345.0 J/(mol K)
Rotational constants (GHz): 4.705, 1.362, 1.223